**Reaction enthalpies from bond strengths, computed (gas phase, 298.15 K, bond dissociation enthalpies in kJ/mol, machine-learned potential, ±2 kJ/mol)**

CN(C)COCN + CCl → CCOCN(C)C + NCl
Broken: C-N in CN(C)COCN 366.9, C-Cl in CCl 349.7
Formed: C-C in CCOCN(C)C 363.4, N-Cl in NCl 256.4
ΔH = 716.6 - 619.8 = 96.8 kJ/mol